**Tautomers (calculated, isolated molecules, 298.15 K, ±0.3 kcal/mol)**

| tautomer A | tautomer B | ΔH (A to B) (kcal/mol) | ΔG (A to B) (kcal/mol) | B at equilibrium (%) |
| --- | --- | --- | --- | --- |
| C=Cc1nnc[nH]1 | C=Cc1nc[nH]n1 | -6.0 | -5.7 | >99 |
| C=Cc1nnc[nH]1 | C=Cc1ncn[nH]1 | -5.7 | -5.5 | >99 |
| C=Cc1nnc[nH]1 | CC=C1N=CN=N1 | 15.6 | 15.5 | <1 |